Enthalpies of isomers, calculated (gas phase, 298.15 K, ±1.7 kJ/mol):

C17H28N2O3

isomer: enthalpy above the lowest of these (kJ/mol)
CN(C)[C@@]12CCCO[C@H]1[C@@](C=O)(C(=O)[C@H]1CC[C@@H](N)CC1)C2: 63.9
CN(C)[C@@]12CCCO[C@H]1[C@@](C=O)(C(=O)[C@H]1CC[C@H](N)CC1)C2: 43.6
CN(C)[C@@]12CCCO[C@@H]1[C@@](C=O)(C(=O)[C@H]1CC[C@@H](N)CC1)C2: 3.3
CN(C)[C@@]12CCCO[C@@H]1[C@](C=O)(C(=O)[C@H]1CC[C@H](N)CC1)C2: 0.0

C6H10N4O

[N-]=[N+]=NC(=O)C/C=C\CCN: 95.7
[N-]=[N+]=N[C@@H]1CCC[C@H]1C(N)=O: 0.0